## Computed enthalpies of isomers (isolated molecules, 298.15 K)

### C8H10O2S (±0.009 eV)

isomer,enthalpy above the lowest of these (eV)
CS/C=C(/O)Cc1ccco1,0.171
CS/C=C(\O)Cc1ccco1,0.000

### C7H10N2O2 (±0.02 eV)

isomer,enthalpy above the lowest of these (eV)
C#CCOC(=N)CNC(C)=O,0.985
C#CCCC(=N)OCC(N)=O,0.699
N=C(Cc1ccco1)OCN,0.000
C#CCCOC(=N)CC(N)=O,0.603

### C9H11O5P (±0.011 eV)

isomer,enthalpy above the lowest of these (eV)
COc1ccc(/C=C/OP(=O)(O)O)cc1,0.020
COc1ccc(/C=C\OP(=O)(O)O)cc1,0.000

### C4H8N2O2S2 (±0.02 eV)

isomer,enthalpy above the lowest of these (eV)
CS(=O)(=O)[C@](N)(C#N)CS,0.000
CSCNS(=O)(=O)CC#N,0.018

### C11H11N7O3 (±0.04 eV)

isomer,enthalpy above the lowest of these (eV)
O=C(c1ccnn1C(=O)c1c[nH]nn1)N(/C=N/O)C1CC1,1.595
O=C(N[C@]12CCO[C@H]1NCO2)c1ncnc2cnnnc12,0.000

### C5H5NS (±0.014 eV)

isomer,enthalpy above the lowest of these (eV)
C=Cc1nccs1,0.430
C=CC(=S)CC#N,1.196
N=Cc1cccs1,0.348
CS[C@H]1C=C1C#N,2.776
C#CCSCC#N,2.057
C#C/N=C/C=C\S,2.694
C=Cc1cncs1,0.494
N#CCC=C=CS,1.858
CSC=C=CC#N,1.844
CC#CCN=C=S,1.914
C=CCC(=S)C#N,1.476
Sc1ccncc1,0.000

### C11H6F3NO2S (±0.03 eV)

isomer,enthalpy above the lowest of these (eV)
O=[N+]([O-])c1ccc(-c2ccc(C(F)(F)F)s2)cc1,0.000
O=[N+]([O-])c1ccc(-c2ccc(C(F)(F)F)cc2)s1,0.074

### C13H23BClN3O6 (±0.015 eV)

isomer,enthalpy above the lowest of these (eV)
COC(=O)CN(B(O)OC#N)[C@]1(CC(C)C)CON[C@]1(Cl)CCO,0.000
COC(=O)CN(B(O)OC#N)[C@]1(CC(C)C)CON[C@@]1(Cl)CCO,0.123